Reaction energies (computed, isolated molecules, 298.15 K, ±0.04 eV)

reaction: reaction enthalpy (eV) | ΔG (eV)
O=C(CC1CC1)c1cccc(F)c1 + C = Cc1cccc(F)c1 + O=CCC1CC1: 0.421 | 0.275
O=C(CC1CC1)c1cccc(F)c1 + O[N+](=O)[O-] = O=C(CC1CC1)c1cccc(F)c1[N+](=O)[O-] + O: -0.833 | -0.761
O=C(CC1CC1)c1cccc(S)c1 + O[N+](=O)[O-] = O=C(CC1CC1)c1cccc(S)c1[N+](=O)[O-] + O: -0.973 | -0.878
O=C(CC1CC1)c1cccc(S)c1 + C = CCC1CC1 + O=Cc1cccc(S)c1: 0.354 | 0.249